**Geometry (calculated, gas phase, Å, at the energy minimum)**

27
C9H13F3OS
C -1.078 0.511 2.155
H -1.736 1.452 -2.169
H -0.060 -0.966 3.401
C -0.561 0.837 0.771
H -0.374 2.226 -1.341
H 1.780 -1.241 1.906
C -0.940 1.292 -1.448
H 0.562 0.655 3.606
H 1.564 -2.374 -1.264
H 1.966 0.495 1.724
F 0.073 -1.745 -3.281
H -0.188 -1.223 0.437
O -1.555 0.968 -0.219
H 0.022 1.772 0.806
C 0.179 -0.048 2.870
H -1.511 1.372 2.659
C 0.038 0.215 -1.949
C 1.233 -0.314 1.759
H 0.553 0.623 -2.821
S 2.363 -1.301 -1.256
C 0.403 -0.306 0.484
H 1.675 0.845 -0.764
H -1.852 -0.251 2.063
C 1.087 -0.075 -0.850
F -1.749 -0.617 -3.244
F -1.187 -1.807 -1.542
C -0.707 -0.997 -2.492
SMILES: FC(F)(F)[C@H]1CO[C@H]2CCC[C@@H]2[C@H]1S